# Conformers, computed (isolated molecules, atoms numbered as in the SMILES, hydrogens last, machine-learned potential, ±0.4 kJ/mol)

## NCC(=O)/C=C\c1ccc(F)cc1

| conformer | shape | ΔE (kJ/mol) |
| --- | --- | --- |
| 1 | H14-N1-C2-C3 58°; N1-C2-C3-O4 1°; C2-C3-C5-C6 170°; C5-C6-C7-C8 -173° | 0.00 |
| 2 | H14-N1-C2-C3 -75°; N1-C2-C3-O4 -17°; C2-C3-C5-C6 -61°; C5-C6-C7-C8 146° | 1.22 |
| 3 | H14-N1-C2-C3 159°; N1-C2-C3-O4 -29°; C2-C3-C5-C6 -56°; C5-C6-C7-C8 -29° | 1.53 |

## NCC(=O)/C=C/c1ccncc1

| conformer | shape | ΔE (kJ/mol) |
| --- | --- | --- |
| 1 | H13-N1-C2-C3 60°; N1-C2-C3-O4 3°; C2-C3-C5-C6 -180°; C5-C6-C7-C8 3° | 0.00 |
| 2 | H13-N1-C2-C3 52°; N1-C2-C3-O4 -4°; C2-C3-C5-C6 -1°; C5-C6-C7-C8 180° | 1.13 |
| 3 | H13-N1-C2-C3 -140°; N1-C2-C3-O4 10°; C2-C3-C5-C6 0°; C5-C6-C7-C8 2°; hydrogen bond N1-H···O4 2.15 Å | 4.62 |
| 4 | H13-N1-C2-C3 -74°; N1-C2-C3-O4 141°; C2-C3-C5-C6 177°; C5-C6-C7-C8 175° | 6.10 |